## Acidities of c1ncc2c(n1)CCN2 (computed, isolated molecules, 298.15 K, ±2 kJ/mol)

{"ion_formed": "c1ncc2c(n1)CC[N-]2", "atom": "N", "deprotonation_enthalpy_kj_per_mol": 1490}